## Reaction energies, computed (gas phase, 298.15 K, ±0.7 kcal/mol)

| reaction | type | heat of reaction (kcal/mol) | ΔG (kcal/mol) | log10 K |
| --- | --- | --- | --- | --- |
| FC(F)(F)c1cc(C(F)(F)F)on1 + ClCl ⇌ FC(F)(F)c1noc(C(F)(F)F)c1Cl + Cl | chlorination of the aromatic ring | -20.9 | -20.3 | 14.9 |
| CC(C)CC=CCCO + C=CC=C ⇌ CC(C)CC1CC=CCC1CCO | Diels-Alder reaction with 1,3-butadiene | -35.9 | -20.3 | 14.9 |
| CC(C)CC=CCCO + Br ⇌ CC(C)CC(Br)CCCO | addition of hydrogen bromide to the C=C bond | -15.6 | -4.6 | 3.4 |
| NC(Cl)n1cnc(NC(=O)N(C(F)F)C2CCS2)c1O + O ⇌ FC(F)NC1CCS1 + NC(Cl)n1cnc(NC(=O)O)c1O | hydrolysis of the C(=O)-N bond | 3.9 | 0.7 | -0.5 |
| NC(Cl)n1cnc(NC(=O)N(C(F)F)C2CCS2)c1O + ClCl ⇌ NC(Cl)n1cnc(NC(=O)N(C(F)F)C2SCC2Cl)c1O + Cl | chlorination of a saturated carbon | -25.7 | -24.5 | 18.0 |
| CC(C)c1cccc(C(=O)OC[N+](=O)[O-])c1 + ClCl ⇌ CC(C)c1cccc(C(=O)OC(Cl)[N+](=O)[O-])c1 + Cl | chlorination of a saturated carbon | -23.3 | -22.6 | 16.6 |
| CC(C)c1cccc(C(=O)OC[N+](=O)[O-])c1 + O[N+](=O)[O-] ⇌ CC(C)c1cc(C(=O)OC[N+](=O)[O-])cc([N+](=O)[O-])c1 + O | nitration of the aromatic ring with nitric acid | -29.3 | -27.7 | 20.3 |
| CCCC=CCP(=O)(OC)OC + Br ⇌ CCCCC(Br)CP(=O)(OC)OC | addition of hydrogen bromide to the C=C bond | -16.3 | -5.2 | 3.8 |
| CCCC=CCP(=O)(OC)OC + O ⇌ CCCC(O)CCP(=O)(OC)OC | addition of water to the C=C bond | -11.5 | 0.9 | -0.7 |
| C=C(CCO)COC=CP(C)C ⇌ C=C(CC=O)COC=CP(C)C + [H][H] | loss of hydrogen from the alcohol | 18.0 | 9.2 | -6.7 |
| C=C(CCO)COC=CP(C)C + Br ⇌ CP(C)C=COCC(CBr)CCO | addition of hydrogen bromide to the C=C bond | -13.9 | -2.6 | 1.9 |